Geometry and vibrations of CC(=O)C[C@@H](N)[C@@H]1CO1, C6H11NO2, computed (isolated molecules, Å, at the energy minimum)

Harmonic vibrations (cm^-1): 50, 77, 108, 113, 158, 250, 282, 331, 342, 388, 467, 515, 578, 629, 796, 826, 857, 882, 932, 941, 983, 990, 1025, 1102, 1112, 1162, 1170, 1188, 1199, 1218, 1263, 1292, 1336, 1395, 1402, 1421, 1442, 1462, 1474, 1487, 1528, 1647, 1773, 2992, 3023, 3045, 3072, 3116, 3121, 3127, 3165, 3225, 3502, 3588
Zero-point energy: 106.6 kcal/mol
Entropy at 298.15 K (vibrations below 60 cm^-1 counted as 60): 410.0 J/(mol K)
Rotational constants (GHz): 4.106, 0.826, 0.758

20
CC(=O)C[C@@H](N)[C@@H]1CO1
H 1.7803 0.1191 1.2627
O 1.7559 -1.8268 -0.0913
H -2.4636 2.6135 0.8479
H 1.6137 -0.6148 -2.8531
H -0.0964 0.4539 -1.1748
H 0.3536 -1.8355 -2.9077
H 2.0364 -2.3144 -2.5508
C -1.5217 2.1337 1.0783
H -2.3781 0.1190 0.9976
C -1.4626 0.6772 1.1691
C 1.2783 -1.5516 -2.4062
H -0.2468 -1.0251 1.4820
O -1.4878 1.4709 2.3535
C -0.1396 -0.4575 -0.5726
H 0.8356 1.0708 2.1918
N 0.9628 0.7143 1.2521
H -1.0449 -0.9932 -0.8771
H -0.6193 2.6753 0.8323
C -0.1957 -0.0957 0.9019
C 1.0400 -1.3329 -0.9356